**Reaction energies, calculated (gas phase, 298.15 K, from a machine-learned potential, ±0.8 kcal/mol)**

reaction,type,reaction enthalpy (kcal/mol),Gibbs energy of reaction (kcal/mol)
Nc1cccc2ccc(Br)cc12 + O[N+](=O)[O-] → Nc1c([N+](=O)[O-])ccc2ccc(Br)cc12 + O,nitration of the aromatic ring with nitric acid,-32.3,-30.8
Nc1cccc2ccc(Br)cc12 + Cl → Nc1cccc2ccc(Cl)cc12 + Br,exchange of bromine for chlorine,1.1,1.1
Nc1cccc2ccc(Br)cc12 + ClCl → Nc1cccc2c(Cl)cc(Br)cc12 + Cl,chlorination of the aromatic ring,-28.5,-28.0
Nc1cccc2ccc(Br)cc12 + O[N+](=O)[O-] → Nc1cccc2cc([N+](=O)[O-])c(Br)cc12 + O,nitration of the aromatic ring with nitric acid,-23.6,-22.2
Nc1cccc2ccc(Br)cc12 + ClCl → Nc1cccc2cc(Cl)c(Br)cc12 + Cl,chlorination of the aromatic ring,-27.1,-26.5
Nc1cccc2ccc(C(=O)O)cc12 + O[N+](=O)[O-] → Nc1cccc2cc([N+](=O)[O-])c(C(=O)O)cc12 + O,nitration of the aromatic ring with nitric acid,-23.3,-21.8
Nc1cccc2ccc(C(=O)O)cc12 + O[N+](=O)[O-] → Nc1cccc2ccc(C(=O)O)c([N+](=O)[O-])c12 + O,nitration of the aromatic ring with nitric acid,-18.8,-16.6
Nc1cccc2ccc(C(=O)O)cc12 + C → Cc1ccc2cccc(N)c2c1 + O=CO,exchange of groups with methane,10.4,8.0
Nc1cccc2ccc(C(=O)O)cc12 → Nc1cccc2ccccc12 + O=C=O,loss of carbon dioxide,-3.2,-13.9
Nc1cccc2ccc(C(=O)O)cc12 + ClCl → Nc1cccc2c(Cl)cc(C(=O)O)cc12 + Cl,chlorination of the aromatic ring,-28.7,-28.2
Nc1cccc2ccc(C(=O)O)cc12 + CO → COC(=O)c1ccc2cccc(N)c2c1 + O,esterification with methanol,-4.9,-3.7
Nc1cccc2ccc(C(=O)O)cc12 + ClCl → Nc1cc(Cl)cc2ccc(C(=O)O)cc12 + Cl,chlorination of the aromatic ring,-29.6,-29.1
Nc1cccc2ccc(C(=O)O)cc12 + CN → CNC(=O)c1ccc2cccc(N)c2c1 + O,condensation of the acid with methylamine,-5.7,-4.9
Nc1cccc2ccc(C(F)(F)F)cc12 + C → Cc1ccc2cccc(N)c2c1 + FC(F)F,exchange of groups with methane,5.8,3.6
Nc1cccc2ccc(C(F)(F)F)cc12 + ClCl → Nc1cccc2ccc(C(F)(F)F)c(Cl)c12 + Cl,chlorination of the aromatic ring,-19.8,-19.0
Nc1cccc2ccc(C(F)(F)F)cc12 + O[N+](=O)[O-] → Nc1cccc2cc([N+](=O)[O-])c(C(F)(F)F)cc12 + O,nitration of the aromatic ring with nitric acid,-22.4,-20.7
Nc1cccc2ccc(C(F)(F)F)cc12 + O[N+](=O)[O-] → Nc1ccc([N+](=O)[O-])c2ccc(C(F)(F)F)cc12 + O,nitration of the aromatic ring with nitric acid,-27.4,-25.9
Nc1cccc2ccc(C(F)(F)F)cc12 + ClCl → Nc1ccc(Cl)c2ccc(C(F)(F)F)cc12 + Cl,chlorination of the aromatic ring,-28.5,-28.0
Nc1cccc2ccc(C3CC3)cc12 + ClCl → Nc1cccc2c(Cl)cc(C3CC3)cc12 + Cl,chlorination of the aromatic ring,-29.5,-28.9
Nc1cccc2ccc(C3CC3)cc12 + [H][H] → CCCc1ccc2cccc(N)c2c1,opening of the three-membered ring with hydrogen,-35.8,-28.1
Nc1cccc2ccc(C3CC3)cc12 + ClCl → Nc1cccc2ccc(C3(Cl)CC3)cc12 + Cl,chlorination of a saturated carbon,-28.6,-28.0
Nc1cccc2ccc(C3CC3)cc12 + O[N+](=O)[O-] → Nc1cccc2cc([N+](=O)[O-])c(C3CC3)cc12 + O,nitration of the aromatic ring with nitric acid,-28.1,-26.7
Nc1cccc2ccc(C3CC3)cc12 + ClCl → Nc1cccc2ccc(C3CC3Cl)cc12 + Cl,chlorination of a saturated carbon,-27.9,-27.5
Nc1cccc2ccc(C3CC3)cc12 + O[N+](=O)[O-] → Nc1cccc2ccc(C3CC3)c([N+](=O)[O-])c12 + O,nitration of the aromatic ring with nitric acid,-24.4,-22.7
Nc1cccc2ccc(C3CC3)cc12 + [H][H] → CC(C)c1ccc2cccc(N)c2c1,opening of the three-membered ring with hydrogen,-36.6,-28.8
Nc1cccc2ccc(C3CC3)cc12 + ClCl → Nc1c(Cl)ccc2ccc(C3CC3)cc12 + Cl,chlorination of the aromatic ring,-30.9,-30.2
Nc1cccc2ccc(CO)cc12 + C → CO + Cc1ccc2cccc(N)c2c1,exchange of groups with methane,4.8,2.5
Nc1cccc2ccc(CO)cc12 → Nc1cccc2ccc(C=O)cc12 + [H][H],loss of hydrogen from the alcohol,13.2,4.8
Nc1cccc2ccc(CO)cc12 + ClCl → Nc1cccc2ccc(C(O)Cl)cc12 + Cl,chlorination of a saturated carbon,-33.2,-32.3
Nc1cccc2ccc(CO)cc12 + O[N+](=O)[O-] → Nc1ccc([N+](=O)[O-])c2ccc(CO)cc12 + O,nitration of the aromatic ring with nitric acid,-28.5,-27.2
Nc1cccc2ccc(CO)cc12 + ClCl → Nc1c(Cl)ccc2ccc(CO)cc12 + Cl,chlorination of the aromatic ring,-30.4,-30.0
Nc1cccc2ccc(CO)cc12 + ClCl → Nc1cccc2ccc(CO)c(Cl)c12 + Cl,chlorination of the aromatic ring,-24.1,-23.2
Nc1cccc2ccc(CO)cc12 + O[N+](=O)[O-] → Nc1cccc2ccc(CO)c([N+](=O)[O-])c12 + O,nitration of the aromatic ring with nitric acid,-25.2,-22.8
Nc1cccc2ccc(Cc3ccccc3)cc12 + O[N+](=O)[O-] → Nc1cccc2ccc(Cc3ccccc3)c([N+](=O)[O-])c12 + O,nitration of the aromatic ring with nitric acid,-24.6,-22.5
Nc1cccc2ccc(Cc3ccccc3)cc12 + O[N+](=O)[O-] → Nc1cccc2ccc(Cc3cccc([N+](=O)[O-])c3)cc12 + O,nitration of the aromatic ring with nitric acid,-30.7,-28.8
Nc1cccc2ccc(Cc3ccccc3)cc12 + ClCl → Nc1c(Cl)ccc2ccc(Cc3ccccc3)cc12 + Cl,chlorination of the aromatic ring,-30.6,-29.8
Nc1cccc2ccc(Cc3ccccc3)cc12 + C → Cc1ccc2cccc(N)c2c1 + Cc1ccccc1,exchange of groups with methane,3.1,-0.6
Nc1cccc2ccc(Cc3ccccc3)cc12 + ClCl → Nc1cc(Cl)cc2ccc(Cc3ccccc3)cc12 + Cl,chlorination of the aromatic ring,-30.0,-29.4
Nc1cccc2ccc(Cc3ccccc3)cc12 + ClCl → Nc1cccc2ccc(C(Cl)c3ccccc3)cc12 + Cl,chlorination of a saturated carbon,-27.9,-27.0
Nc1cccc2ccc(F)cc12 + O[N+](=O)[O-] → Nc1cccc2c([N+](=O)[O-])cc(F)cc12 + O,nitration of the aromatic ring with nitric acid,-25.2,-23.8
Nc1cccc2ccc(F)cc12 + ClCl → Nc1cccc2cc(Cl)c(F)cc12 + Cl,chlorination of the aromatic ring,-26.7,-26.2
Nc1cccc2ccc(F)cc12 + O[N+](=O)[O-] → Nc1c([N+](=O)[O-])ccc2ccc(F)cc12 + O,nitration of the aromatic ring with nitric acid,-32.4,-31.0
Nc1cccc2ccc(F)cc12 + ClCl → Nc1c(Cl)ccc2ccc(F)cc12 + Cl,chlorination of the aromatic ring,-30.6,-30.0
Nc1cccc2ccc(O)cc12 + ClCl → Nc1cc(Cl)cc2ccc(O)cc12 + Cl,chlorination of the aromatic ring,-29.7,-29.3
Nc1cccc2ccc(O)cc12 + O[N+](=O)[O-] → Nc1cc([N+](=O)[O-])cc2ccc(O)cc12 + O,nitration of the aromatic ring with nitric acid,-31.9,-30.5
Nc1cccc2ccc(O)cc12 + O[N+](=O)[O-] → Nc1c([N+](=O)[O-])ccc2ccc(O)cc12 + O,nitration of the aromatic ring with nitric acid,-32.8,-31.2
Nc1cccc2ccc(O)cc12 + ClCl → Nc1cccc2ccc(O)c(Cl)c12 + Cl,chlorination of the aromatic ring,-26.0,-25.4